# Computed enthalpies of isomers (isolated molecules, 298.15 K)

## C5H6O5 (±0.8 kJ/mol)

{"isomer": "COC(=O)/C=C/C(=O)OO", "enthalpy_above_the_lowest_of_these_kj_per_mol": 0}
{"isomer": "COC(=O)/C=C\\C(=O)OO", "enthalpy_above_the_lowest_of_these_kj_per_mol": 20}

## C14H21N3O3 (±1.3 kJ/mol)

{"isomer": "CC(=O)N[C@@H](O[C@]12CCCC[C@@H]1CCC2)c1ncon1", "enthalpy_above_the_lowest_of_these_kj_per_mol": 0}
{"isomer": "CC(=O)N[C@@H](O[C@@]12CCCC[C@@H]1CCC2)c1ncon1", "enthalpy_above_the_lowest_of_these_kj_per_mol": 0}
{"isomer": "CC(=O)N[C@@H](O[C@]12CCCC[C@H]1CCC2)c1ncon1", "enthalpy_above_the_lowest_of_these_kj_per_mol": 2}
{"isomer": "CC(=O)N[C@@H](O[C@@]12CCCC[C@H]1CCC2)c1ncon1", "enthalpy_above_the_lowest_of_these_kj_per_mol": 12}

## C13H22OS (±1 kJ/mol)

{"isomer": "CS[C@@H]1CCC[C@@H](C(C)=O)C[C@@H]2CC[C@H]21", "enthalpy_above_the_lowest_of_these_kj_per_mol": 0}
{"isomer": "CS[C@@H]1CCC[C@@H](C(C)=O)C[C@H]2CC[C@@H]21", "enthalpy_above_the_lowest_of_these_kj_per_mol": 2}
{"isomer": "CS[C@@H]1CCC[C@@H](C(C)=O)C[C@H]2CC[C@H]21", "enthalpy_above_the_lowest_of_these_kj_per_mol": 7}
{"isomer": "CS[C@@H]1CCC[C@@H](C(C)=O)C[C@@H]2CC[C@@H]21", "enthalpy_above_the_lowest_of_these_kj_per_mol": 14}

## C6H6FNS (±0.8 kJ/mol)

{"isomer": "F[C@@H]1N[C@H]1c1cccs1", "enthalpy_above_the_lowest_of_these_kj_per_mol": 0}
{"isomer": "F[C@@H]1N[C@@H]1c1cccs1", "enthalpy_above_the_lowest_of_these_kj_per_mol": 4}

## C8H13NO2 (±0.9 kJ/mol)

{"isomer": "NC/C=C/C(=O)OCC1CC1", "enthalpy_above_the_lowest_of_these_kj_per_mol": 0}
{"isomer": "NC/C=C\\C(=O)OCC1CC1", "enthalpy_above_the_lowest_of_these_kj_per_mol": 9}

## C4H8N4O (±1.7 kJ/mol)

{"isomer": "N#CC(N)(N)CC(N)=O", "enthalpy_above_the_lowest_of_these_kj_per_mol": 0}
{"isomer": "Nc1[nH]nnc1CCO", "enthalpy_above_the_lowest_of_these_kj_per_mol": 133}
{"isomer": "OCCCc1nnn[nH]1", "enthalpy_above_the_lowest_of_these_kj_per_mol": 157}
{"isomer": "COCc1nn[nH]c1N", "enthalpy_above_the_lowest_of_these_kj_per_mol": 185}

## C7H10ClN3S (±0.9 kJ/mol)

{"isomer": "NC[C@@H]1NCc2nscc2[C@H]1Cl", "enthalpy_above_the_lowest_of_these_kj_per_mol": 0}
{"isomer": "NC[C@@H]1NCc2nscc2[C@@H]1Cl", "enthalpy_above_the_lowest_of_these_kj_per_mol": 2}

## C6H5NO3 (±1.9 kJ/mol)

{"isomer": "N#CCC(=O)C(=O)CC=O", "enthalpy_above_the_lowest_of_these_kj_per_mol": 0}
{"isomer": "O=[N+]([O-])/C=C/c1ccco1", "enthalpy_above_the_lowest_of_these_kj_per_mol": 257}